# Calculated conformers (gas phase, atoms numbered as in the SMILES, hydrogens last, ±0.1 kcal/mol)

## C=CC[C@@H](O)[C@@H](O)CC#CC

| conformer | shape | ΔE (kcal/mol) |
| --- | --- | --- |
| 1 | C1-C2-C3-C4 122°; C2-C3-C4-O5 67°; C3-C4-O5-H18 174°; C3-C4-C6-O7 -179°; C4-C6-O7-H20 167° | 0.00 |
| 2 | C1-C2-C3-C4 101°; C2-C3-C4-O5 -61°; C3-C4-O5-H18 41°; C3-C4-C6-O7 51°; C4-C6-O7-H20 81° | 0.61 |
| 3 | C1-C2-C3-C4 15°; C2-C3-C4-O5 63°; C3-C4-O5-H18 -44°; C3-C4-C6-O7 60°; C4-C6-O7-H20 169° | 1.17 |
| 4 | C1-C2-C3-C4 123°; C2-C3-C4-O5 58°; C3-C4-O5-H18 78°; C3-C4-C6-O7 -64°; C4-C6-O7-H20 -178°; hydrogen bond O5-H···O7 2.23 Å | 1.46 |
| 5 | C1-C2-C3-C4 119°; C2-C3-C4-O5 66°; C3-C4-O5-H18 -158°; C3-C4-C6-O7 68°; C4-C6-O7-H20 72° | 1.80 |

## C=CC[C@@H](O)[C@H](O)CC#CC

| conformer | shape | ΔE (kcal/mol) |
| --- | --- | --- |
| 1 | C1-C2-C3-C4 -126°; C2-C3-C4-O5 -67°; C3-C4-O5-H18 169°; C3-C4-C6-O7 -177°; C4-C6-O7-H20 -176°; hydrogen bond O5-H···O7 2.18 Å | 0.00 |
| 2 | C1-C2-C3-C4 -126°; C2-C3-C4-O5 -68°; C3-C4-O5-H18 166°; C3-C4-C6-O7 -175°; C4-C6-O7-H20 -77°; hydrogen bond O5-H···O7 2.20 Å | 0.07 |
| 3 | C1-C2-C3-C4 123°; C2-C3-C4-O5 59°; C3-C4-O5-H18 169°; C3-C4-C6-O7 -174°; C4-C6-O7-H20 -175°; hydrogen bond O5-H···O7 2.15 Å | 0.55 |
| 4 | C1-C2-C3-C4 -106°; C2-C3-C4-O5 60°; C3-C4-O5-H18 -45°; C3-C4-C6-O7 -176°; C4-C6-O7-H20 44°; hydrogen bond O7-H···O5 2.12 Å | 0.86 |
| 5 | C1-C2-C3-C4 14°; C2-C3-C4-O5 63°; C3-C4-O5-H18 -42°; C3-C4-C6-O7 -65°; C4-C6-O7-H20 -46°; hydrogen bond O7-H···O5 2.19 Å | 1.02 |